**Heats of reaction, calculated (isolated molecules, 298.15 K, ±2 kJ/mol)**

reaction: reaction enthalpy (kJ/mol)
C=Cc1nc(Cl)cs1 + Br = Clc1csc(CCBr)n1: -62.2
C=Cc1nc(Cl)cs1 + O = OCCc1nc(Cl)cs1: -37.9
C=Cc1nc(Cl)cs1 + C=CC=C = Clc1csc(C2CC=CCC2)n1: -160.9
C=Cc1nc(Cl)cs1 + Cl = ClCCc1nc(Cl)cs1: -52.9
C=Cc1nc(Cl)cs1 + [H][H] = CCc1nc(Cl)cs1: -119.9
C=Cc1nc(Cl)cs1 + C = C=C + Cc1nc(Cl)cs1: 27.7
C=Cc1nc(Cl)cs1 + O[N+](=O)[O-] = C=Cc1nc(Cl)c([N+](=O)[O-])s1 + O: -87.1
C=Cc1nc(Cl)cs1 + O = CC(O)c1nc(Cl)cs1: -41.4
C=Cc1nc(N(C)C)cs1 + O = CC(O)c1nc(N(C)C)cs1: -43.2
C=Cc1nc(N(C)C)cs1 + Br = CN(C)c1csc(CCBr)n1: -62.3
C=Cc1nc(N(C)C)cs1 + Cl = CC(Cl)c1nc(N(C)C)cs1: -53.9
C=Cc1nc(N(C)C)cs1 + O = CN(C)c1csc(CCO)n1: -38.7
C=Cc1nc(N(C)C)cs1 + ClCl = C=Cc1nc(N(C)C)c(Cl)s1 + Cl: -92.6
C=Cc1nc(N(C)C)cs1 + C = C=C + Cc1nc(N(C)C)cs1: 29.0
C=Cc1nc(N(C)C)cs1 + C=CC=C = CN(C)c1csc(C2CC=CCC2)n1: -160.0
C=Cc1nc(N(C)C)cs1 + [H][H] = CCc1nc(N(C)C)cs1: -118.7
C=Cc1nc(O)cs1 + O = OCCc1nc(O)cs1: -36.1
C=Cc1nc(O)cs1 + Br = Oc1csc(CCBr)n1: -61.4
C=Cc1nc(O)cs1 + [H][H] = CCc1nc(O)cs1: -119.3
C=Cc1nc(O)cs1 + Cl = Oc1csc(CCCl)n1: -52.0
C=Cc1nc(O)cs1 + C=CC=C = Oc1csc(C2CC=CCC2)n1: -159.9
C=Cc1nc(O)cs1 + Cl = CC(Cl)c1nc(O)cs1: -52.3
C=Cc1nc(O)cs1 + ClCl = C=Cc1nc(O)c(Cl)s1 + Cl: -98.7
C=Cc1nc(O)cs1 + O = CC(O)c1nc(O)cs1: -39.1